**Deprotonation enthalpies of OCCC=CCF, computed (gas phase, 298.15 K, ±0.019 eV)**

ion formed: atom; deprotonation enthalpy (eV)
[O-]CCC=CCF: O; 15.990